## Bond dissociation enthalpies, computed (isolated molecules, 298.15 K, machine-learned potential, ±2 kJ/mol)

### N#CC1CC(Br)OC1=O

| bond | radicals formed | bond dissociation enthalpy (kJ/mol) |
| --- | --- | --- |
| C-C | [C]#N + O=C1[CH]CC(Br)O1 | 458.7 |
| C-H | N#CC1[CH]C(Br)OC1=O + [H] (hydrogen atom) | 420.3 |
| C-H | N#CC1C[C](Br)OC1=O + [H] (hydrogen atom) | 414.2 |
| C-H | N#C[C]1CC(Br)OC1=O + [H] (hydrogen atom) | 372.7 |
| C-Br | N#CC1C[CH]OC1=O + [Br] (bromine atom) | 285.7 |

### CC(C)C1C(O)CC(N(C)C)N1C#N

| bond | radicals formed | bond dissociation enthalpy (kJ/mol) |
| --- | --- | --- |
| C-N | CC(C)C1[N]C(N(C)C)CC1O + [C]#N | 477.3 |
| O-H | CC(C)C1C([O])CC(N(C)C)N1C#N + [H] (hydrogen atom) | 453.6 |
| C-H | [CH2]C(C)C1C(O)CC(N(C)C)N1C#N + [H] (hydrogen atom) | 432.7 |
| C-H | CC(C)C1C(O)[CH]C(N(C)C)N1C#N + [H] (hydrogen atom) | 429.2 |
| C-H | CC(C)C1[C](O)CC(N(C)C)N1C#N + [H] (hydrogen atom) | 409.5 |
| C-O | CC(C)C1[CH]CC(N(C)C)N1C#N + [OH] (hydroxyl radical) | 406.0 |
| C-H | C[C](C)C1C(O)CC(N(C)C)N1C#N + [H] (hydrogen atom) | 404.8 |
| C-H | [CH2]N(C)C1CC(O)C(C(C)C)N1C#N + [H] (hydrogen atom) | 404.3 |
| C-H | CC(C)C1C(O)C[C](N(C)C)N1C#N + [H] (hydrogen atom) | 398.9 |
| C-H | CC(C)[C]1C(O)CC(N(C)C)N1C#N + [H] (hydrogen atom) | 393.5 |
| C-C | [CH3] (methyl radical) + C[CH]C1C(O)CC(N(C)C)N1C#N | 372.4 |
| C-C | C[CH]C (isopropyl radical) + CN(C)C1CC(O)[CH]N1C#N | 354.8 |
| C-N | C[N]C1CC(O)C(C(C)C)N1C#N + [CH3] (methyl radical) | 336.1 |
| C-N | CC(C)C1C(O)C[CH]N1C#N + C[N]C | 334.2 |

### CSCC=CC(C)(C)C

| bond | radicals formed | bond dissociation enthalpy (kJ/mol) |
| --- | --- | --- |
| C-H | CSC[C]=CC(C)(C)C + [H] (hydrogen atom) | 457.0 |
| C-H | CSCC=[C]C(C)(C)C + [H] (hydrogen atom) | 453.5 |
| C-H | [CH2]C(C)(C)C=CCSC + [H] (hydrogen atom) | 427.6 |
| C-C | [CH]=CCSC + C[C](C)C (tert-butyl radical) | 412.5 |
| C-C | [CH2]SC + [CH]=CC(C)(C)C | 393.8 |
| C-H | [CH2]SCC=CC(C)(C)C + [H] (hydrogen atom) | 392.7 |
| C-H | CS[CH]C=CC(C)(C)C + [H] (hydrogen atom) | 346.3 |
| C-S | [CH3] (methyl radical) + CC(C)(C)C=CC[S] | 313.0 |
| C-C | CSCC=C[C](C)C + [CH3] (methyl radical) | 305.7 |
| C-S | C[S] + [CH2]C=CC(C)(C)C | 251.5 |